# Isomers (computed, isolated molecules, 298.15 K)

## C11H18O (±0.2 kcal/mol)

isomer: relative enthalpy (kcal/mol)
CC[C@@H]1CCC(=O)[C@H](C2CC2)C1: 0.0
CC[C@@H]1CCC(=O)[C@@H](C2CC2)C1: 0.7

## C6H12OS2 (±0.19 kcal/mol)

CCO[C@@H]1CS[C@@H](S)C1: 0.0
CCO[C@@H]1CS[C@H](S)C1: 0.2

## C6H5N7O (±0.6 kcal/mol)

O=C(Nc1ncncn1)n1cnnc1: 0.0
O=C(Nc1cccnn1)c1nnn[nH]1: 33.8
O=C(Cn1ncnn1)c1ncncn1: 36.5

## C9H16O2 (±0.2 kcal/mol)

CC[C@@H]1CC[C@@H](OC(C)=O)C1: 0.0
CC[C@@H]1CC[C@H](OC(C)=O)C1: 0.1

## C7H9NO3 (±0.2 kcal/mol)

COCCOC(=O)/C=C/C#N: 0.0
COCCOC(=O)/C=C\C#N: 1.9

## C13H17N5O2 (±0.9 kcal/mol)

N#C[C@@]1(Cc2nccnc2NN)CCCC[C@@H]1C(=O)O: 0.0
CN(C)c1cccc(NC(=O)N(CO)c2cn[nH]c2)c1: 6.8
NCc1cc(C=O)cc([C@@H](CCCO)n2cnnc2)n1: 20.7
CCO[C@@H]1Cc2cc(CNc3nnco3)cnc2CN1: 23.6
C[C@@H](CCCO)c1cccnc1CC(=O)c1nn[nH]n1: 27.7
Cc1ocnc1C(=O)CN(C)[C@@]1(N)Cc2c[nH]nc2C1: 28.4
CCOCN(C)c1c[nH]nc1CC(=O)c1ccncn1: 31.2
Cc1ocnc1[C@@H](CCc1nncc2c1CCO2)NN: 51.4
NCN(O)c1cnnc(CCc2ccccc2)c1NO: 91.5
C#C[C@@H](Nc1nonc1COc1cc[nH]n1)C(C)(C)C: 105.5